**Bond lengths and angles (computed, gas phase, atoms numbered as in the SMILES, hydrogens last)**

C[S@@](=O)[C@](N)(O)CN:

bond,length (Å)
C1-S2,1.788
S2=O3,1.502
S2-C4,1.885
C4-N5,1.426
C4-O6,1.389
C4-C7,1.525
C7-N8,1.459
C1-H9,1.088
C1-H10,1.086
C1-H11,1.087
N5-H12,1.011
N5-H13,1.009
O6-H14,0.978
C7-H15,1.095
C7-H16,1.090
N8-H17,1.010
N8-H18,1.012

angle,value (degrees)
C1-S2-O3,106.2
C1-S2-C4,97.7
O3-S2-C4,101.0
S2-C4-N5,110.5
S2-C4-O6,104.5
S2-C4-C7,106.0
N5-C4-O6,110.8
N5-C4-C7,113.5
O6-C4-C7,111.1
C4-C7-N8,110.5

Nc1ccc(-c2cc[nH]c(=O)c2)cc1:

bond,length (Å)
N1-C2,1.393
C2:C3,1.397
C3:C4,1.385
C4:C5,1.397
C5-C6,1.476
C6:C7,1.434
C7:C8,1.353
C8:N9,1.362
N9:C10,1.393
C10=O11,1.223
C10:C12,1.446
C5:C13,1.397
C13:C14,1.386
C14:C2,1.396
C12:C6,1.367
N1-H15,1.006
N1-H16,1.006
C3-H17,1.082
C4-H18,1.081
C7-H19,1.078
C8-H20,1.079
N9-H21,1.007
C12-H22,1.080
C13-H23,1.082
C14-H24,1.082

angle,value (degrees)
N1-C2-C3,120.6
N1-C2-C14,120.7
C3-C2-C14,118.6
C2-C3-C4,120.6
C3-C4-C5,121.3
C4-C5-C6,121.2
C4-C5-C13,117.8
C6-C5-C13,121.0
C5-C6-C7,119.6
C5-C6-C12,121.1
C7-C6-C12,119.2
C6-C7-C8,119.0
C7-C8-N9,120.8
C8-N9-C10,124.7

FC(F)(F)c1cccc(CCS)c1:

bond,length (Å)
F1-C2,1.338
C2-F3,1.342
C2-F4,1.337
C2-C5,1.500
C5:C6,1.391
C6:C7,1.388
C7:C8,1.391
C8:C9,1.394
C9-C10,1.503
C10-C11,1.528
C11-S12,1.812
C9:C13,1.394
C13:C5,1.389
C6-H14,1.080
C7-H15,1.080
C8-H16,1.082
C10-H17,1.090
C10-H18,1.093
C11-H19,1.089
C11-H20,1.089
S12-H21,1.338
C13-H22,1.082

angle,value (degrees)
F1-C2-F3,106.7
F1-C2-F4,107.4
F1-C2-C5,112.0
F3-C2-F4,106.8
F3-C2-C5,111.6
F4-C2-C5,112.0
C2-C5-C6,119.8
C2-C5-C13,119.4
C6-C5-C13,120.7
C5-C6-C7,119.1
C6-C7-C8,120.2
C7-C8-C9,120.9
C8-C9-C10,121.3
C8-C9-C13,118.6

CC(=O)[C@@H]1C[C@@H](OC(F)(F)F)[C@@H](N(C)C)[C@](F)(C(N)=O)C1:

bond,length (Å)
C1-C2,1.509
C2=O3,1.211
C2-C4,1.517
C4-C5,1.530
C5-C6,1.520
C6-O7,1.450
O7-C8,1.335
C8-F9,1.344
C8-F10,1.323
C8-F11,1.335
C6-C12,1.529
C12-N13,1.452
N13-C14,1.455
N13-C15,1.456
C12-C16,1.540
C16-F17,1.402
C16-C18,1.528
C18-N19,1.347
C18=O20,1.216
C16-C21,1.523
C21-C4,1.518
C1-H22,1.091
C1-H23,1.089
C1-H24,1.086
C4-H25,1.095
C5-H26,1.094
C5-H27,1.089
C6-H28,1.089
C12-H29,1.094
C14-H30,1.097
C14-H31,1.088
C14-H32,1.090
C15-H33,1.083
C15-H34,1.090
C15-H35,1.098
N19-H36,1.003
N19-H37,1.002
C21-H38,1.090
C21-H39,1.090

angle,value (degrees)
C1-C2-O3,121.5
C1-C2-C4,116.9
O3-C2-C4,121.6
C2-C4-C5,110.9
C2-C4-C21,111.5
C5-C4-C21,110.0
C4-C5-C6,110.7
C5-C6-O7,108.5
C5-C6-C12,112.6
O7-C6-C12,109.5
C6-O7-C8,115.6
O7-C8-F9,112.7
O7-C8-F10,108.3
O7-C8-F11,113.1